Computed bond dissociation enthalpy by substituent (isolated molecules, 298.15 K, machine-learned potential, ±0.6 kcal/mol)

substituent,molecule,product,bond dissociation enthalpy (kcal/mol)
methylthio,CSCC(N)(C#N)C(C)=O,CSC[C](C#N)C(C)=O + [NH2],70.6
benzyl,CC(=O)C(N)(C#N)CCc1ccccc1,CC(=O)[C](C#N)CCc1ccccc1 + [NH2],71.6
methoxymethyl,COCCC(N)(C#N)C(C)=O,COCC[C](C#N)C(C)=O + [NH2],71.8
ethynyl,C#CCC(N)(C#N)C(C)=O,C#CC[C](C#N)C(C)=O + [NH2],73.1
2-furyl,CC(=O)C(N)(C#N)Cc1ccco1,CC(=O)[C](C#N)Cc1ccco1 + [NH2],73.1

substituent,molecule,product,bond dissociation enthalpy (kcal/mol)
methyl,CCN(C)C(=O)CCCO,[CH2]N(CC)C(=O)CCCO + [H],91.6
H,CN(C)C(=O)CCCO,[CH2]N(C)C(=O)CCCO + [H],92.6
4-nitrophenyl,CN(Cc1ccc([N+](=O)[O-])cc1)C(=O)CCCO,[CH2]N(Cc1ccc([N+](=O)[O-])cc1)C(=O)CCCO + [H],93.2
2-furyl,CN(Cc1ccco1)C(=O)CCCO,[CH2]N(Cc1ccco1)C(=O)CCCO + [H],93.5
carboxy,CN(CC(=O)O)C(=O)CCCO,[CH2]N(CC(=O)O)C(=O)CCCO + [H],94.5

substituent,molecule,product,bond dissociation enthalpy (kcal/mol)
H,[SiH3]Cc1cccs1,[SiH3][CH]c1cccs1 + [H],84.3
oxiranyl,c1csc(C[SiH2]C2CO2)c1,[CH]([SiH2]C1CO1)c1cccs1 + [H],84.6
dihydroxyboryl,OB(O)[SiH2]Cc1cccs1,OB(O)[SiH2][CH]c1cccs1 + [H],84.9
carboxy,O=C(O)[SiH2]Cc1cccs1,O=C(O)[SiH2][CH]c1cccs1 + [H],85.6
4-chlorophenyl,Clc1ccc([SiH2]Cc2cccs2)cc1,Clc1ccc([SiH2][CH]c2cccs2)cc1 + [H],85.7